**Reaction enthalpies from bond strengths, computed (gas phase, 298.15 K, bond dissociation enthalpies in kcal/mol, machine-learned potential, ±0.6 kcal/mol)**

CC(=O)OCNC(=O)C(N)C(C)C + chloromethane, CCl → CNC(=O)C(N)C(C)C + CC(=O)OCCl
Broken: N-C in CC(=O)OCNC(=O)C(N)C(C)C 100.8, C-Cl in chloromethane, CCl 83.6
Formed: N-C in CNC(=O)C(N)C(C)C 96.6, C-Cl in CC(=O)OCCl 80.9
ΔH = 184.4 - 177.5 = 6.9 kcal/mol

CS(=O)(=O)c1ccc(C=O)[nH]1 + water, O → formic acid, O=CO + CS(=O)(=O)c1ccc[nH]1
Broken: C-C in CS(=O)(=O)c1ccc(C=O)[nH]1 107.9, O-H in water, O 118.6
Formed: C-O in formic acid, O=CO 109.2, C-H in CS(=O)(=O)c1ccc[nH]1 120.0
ΔH = 226.5 - 229.2 = -2.7 kcal/mol

CS(=O)(=O)CC(=O)OCC(N)=O + water, O → CS(=O)(=O)CO + NC(=O)COC=O
Broken: C-C in CS(=O)(=O)CC(=O)OCC(N)=O 97.6, O-H in water, O 118.6
Formed: C-O in CS(=O)(=O)CO 97.1, C-H in NC(=O)COC=O 99.5
ΔH = 216.2 - 196.6 = 19.6 kcal/mol

OC1CCC(Cl)CC1 + water, O → hydrogen peroxide, OO + chlorocyclohexane, ClC1CCCCC1
Broken: O-C in OC1CCC(Cl)CC1 96.0, O-H in water, O 118.6
Formed: O-O in hydrogen peroxide, OO 50.1, C-H in chlorocyclohexane, ClC1CCCCC1 99.3
ΔH = 214.6 - 149.4 = 65.2 kcal/mol

CC(C)(C)C1CCCC(C(=O)O)C1 + chloromethane, CCl → methane, C + CC(C)(C)C1CCCC(C(=O)O)C1Cl
Broken: H-C in CC(C)(C)C1CCCC(C(=O)O)C1 99.2, C-Cl in chloromethane, CCl 83.6
Formed: H-C in methane, C 104.7, C-Cl in CC(C)(C)C1CCCC(C(=O)O)C1Cl 83.2
ΔH = 182.8 - 187.9 = -5.1 kcal/mol